Distorted molecules: calculated positions (Å), displacements from the relaxed shape (Å), forces (meV/Å, ±9) and work on the way back, half of force times distance (meV); atoms in the order of the SMILES, hydrogens last

COC/C=C\C(=O)C[C@H]1CO1

Positions:
C1 -3.330 -1.898 2.017
O2 -2.220 -1.046 2.542
C3 -1.504 -0.845 1.334
C4 -0.459 0.159 1.918
C5 0.592 0.647 1.215
C6 0.948 0.220 -0.276
O7 0.027 -0.313 -0.879
C8 2.221 1.045 -0.940
C9 2.235 0.635 -2.270
C10 1.728 1.358 -3.155
O11 3.015 1.450 -2.939
H12 -3.126 -2.788 1.636
H13 -3.903 -1.454 1.324
H14 -3.958 -2.063 3.036
H15 -2.100 -0.396 0.567
H16 -1.080 -1.735 1.000
H17 -0.358 0.377 2.977
H18 1.301 1.162 1.652
H19 3.029 0.539 -0.289
H20 2.159 2.031 -0.594
H21 2.347 -0.622 -2.391
H22 1.094 2.289 -2.961
H23 1.487 1.099 -4.209

Displacements:
C1 0.068 -0.016 -0.085
O2 0.121 -0.009 0.052
C3 -0.035 -0.064 -0.076
C4 -0.063 0.034 0.003
C5 -0.049 0.040 -0.002
C6 0.081 -0.077 -0.068
O7 -0.088 0.107 -0.033
C8 0.129 0.127 -0.098
C9 -0.005 0.075 0.018
C10 0.000 -0.076 0.182
O11 -0.113 0.055 0.095
H12 -0.104 0.053 -0.098
H13 0.100 -0.033 0.008
H14 0.059 -0.012 0.058
H15 -0.095 -0.077 -0.007
H16 -0.039 -0.022 -0.024
H17 0.142 -0.021 0.018
H18 -0.053 -0.096 -0.053
H19 0.057 -0.058 -0.011
H20 0.119 0.027 0.137
H21 0.019 -0.126 0.120
H22 -0.135 -0.065 0.097
H23 0.031 0.083 0.087

Forces:
C1 -803 2362 8535
O2 -2683 -2575 -2611
C3 1703 3598 3462
C4 1725 -454 -2418
C5 -2217 -3882 -3461
C6 -2447 3402 1732
O7 1739 -348 -465
C8 -1533 -5419 6784
C9 3681 -12003 7060
C10 -9839 8632 -11023
O11 7078 2465 -2405
H12 2054 -3992 -1260
H13 -1969 2432 -2230
H14 1040 170 -2635
H15 -373 337 -485
H16 933 -1490 -717
H17 -1052 -162 -13
H18 3321 2735 2352
H19 -531 958 -1307
H20 -320 1613 -296
H21 -206 3510 132
H22 796 -1186 369
H23 -98 -702 899

Work:
C1 409
O2 219
C3 276
C4 66
C5 20
C6 289
O7 87
C8 775
C9 396
C10 1331
O11 446
H12 151
H13 147
H14 47
H15 -6
H16 -7
H17 73
H18 282
H19 36
H20 18
H21 215
H22 -3
H23 -8

Sum of the work: 5259 meV. Energy above the relaxed shape: 5114 meV

C#C/C=C/C=C/C=C/F

Positions:
C1 -1.726 3.962 1.755
C2 -1.208 3.217 1.044
C3 -0.530 2.292 0.166
C4 -0.462 0.975 0.441
C5 0.215 0.028 -0.398
C6 0.343 -1.292 -0.229
C7 1.023 -2.208 -1.052
C8 1.107 -3.541 -0.770
F9 1.719 -4.378 -1.537
H10 -2.255 4.669 2.396
H11 -0.096 2.702 -0.742
H12 -0.894 0.579 1.357
H13 0.689 0.437 -1.329
H14 -0.102 -1.652 0.773
H15 1.432 -1.861 -1.963
H16 0.718 -3.983 0.130

Displacements:
C1 0.034 -0.038 0.001
C2 -0.007 0.015 0.004
C3 0.007 0.007 -0.016
C4 -0.027 0.009 -0.001
C5 -0.022 -0.011 0.035
C6 0.000 -0.013 -0.055
C7 0.008 0.006 -0.006
C8 0.005 -0.030 -0.014
F9 -0.008 -0.009 0.035
H10 -0.002 -0.026 0.009
H11 0.003 0.015 -0.017
H12 -0.017 0.006 0.006
H13 0.013 -0.003 0.013
H14 -0.005 0.021 0.036
H15 -0.030 -0.008 0.001
H16 0.020 0.006 0.005

Forces:
C1 -3563 4945 4567
C2 3325 -4578 -4355
C3 -477 430 433
C4 150 -319 284
C5 944 1002 -2270
C6 -1483 -220 3590
C7 87 -2290 61
C8 -880 2827 1007
F9 942 -1227 -1293
H10 595 -749 -633
H11 -24 -143 138
H12 -86 187 -49
H13 -503 -163 825
H14 667 104 -1682
H15 469 289 -822
H16 -162 -100 199

Work:
C1 152
C2 55
C3 4
C4 4
C5 56
C6 97
C7 7
C8 52
F9 21
H10 -6
H11 2
H12 -1
H13 -2
H14 31
H15 9
H16 1

Sum of the work: 480 meV. Energy above the relaxed shape: 480 meV

CS[C@H]1C(=O)OC[C@@H]1[N+](=O)[O-]

Positions:
C1 -1.233 2.552 -0.791
S2 -1.634 0.887 -0.235
C3 -0.021 0.085 -0.468
C4 0.991 0.710 0.477
O5 1.599 1.726 0.326
O6 1.097 -0.054 1.596
C7 0.219 -1.177 1.527
C8 -0.046 -1.284 0.064
N9 0.877 -2.233 -0.592
O10 1.868 -1.718 -1.083
O11 0.650 -3.429 -0.527
H12 -0.458 2.993 -0.173
H13 -0.922 2.538 -1.833
H14 -2.153 3.123 -0.696
H15 0.307 0.159 -1.499
H16 -0.678 -0.969 2.108
H17 0.733 -2.046 1.928
H18 -1.101 -1.813 -0.110

Displacements:
C1 0.000 0.000 0.000
S2 0.000 0.000 0.000
C3 0.000 0.000 0.000
C4 0.000 0.000 0.000
O5 0.000 0.000 0.000
O6 0.000 0.000 0.000
C7 0.000 0.000 0.000
C8 0.096 0.049 0.016
N9 0.000 0.000 0.000
O10 0.000 0.000 0.000
O11 0.000 0.000 0.000
H12 0.000 0.000 0.000
H13 0.000 0.000 0.000
H14 0.000 0.000 0.000
H15 0.000 0.000 0.000
H16 0.000 0.000 0.000
H17 0.000 0.000 0.000
H18 0.000 0.000 0.000

Forces:
C1 42 -15 -16
S2 -26 -181 52
C3 745 945 -118
C4 98 426 24
O5 72 42 39
O6 257 325 360
C7 724 287 465
C8 -5044 -3271 -871
N9 888 212 158
O10 381 -125 -386
O11 -204 243 22
H12 8 3 1
H13 2 7 2
H14 -4 -20 4
H15 14 28 -9
H16 -48 -21 -153
H17 -14 -1 32
H18 2109 1120 393

Work:
C1 0
S2 0
C3 0
C4 0
O5 0
O6 0
C7 0
C8 329
N9 0
O10 0
O11 0
H12 0
H13 0
H14 0
H15 0
H16 0
H17 0
H18 0

Sum of the work: 329 meV. Energy above the relaxed shape: 345 meV